# Conformers (calculated, isolated molecules, atoms numbered as in the SMILES, hydrogens last, from a machine-learned potential, ±0.1 kcal/mol)

## O=C(Nc1cncnn1)[C@H]1CCC[C@@H]2Cc3cnnnc3[C@H]21

conformer: shape | relative energy (kcal/mol)
1: O1-C2-N3-C4 -3°; C2-N3-C4-C5 2°; O1-C2-C10-C11 -13°; C2 on C10 axial; C15 on C14 equatorial; C21 on C22 equatorial; hydrogen bond N3-H···N20 2.14 Å | 0.00
2: O1-C2-N3-C4 2°; C2-N3-C4-C5 -5°; O1-C2-C10-C11 -104°; C2 on C10 axial; C15 on C14 equatorial; C21 on C22 equatorial | 2.17
3: O1-C2-N3-C4 -7°; C2-N3-C4-C5 -137°; O1-C2-C10-C11 -27°; C2 on C10 axial; C15 on C14 equatorial; C21 on C22 equatorial; hydrogen bond N3-H···N20 2.12 Å | 4.91
4: O1-C2-N3-C4 -5°; C2-N3-C4-C5 7°; O1-C2-C10-C11 -48° | 5.03

## O=C(Nc1cncnn1)[C@H]1CCCSCC1

1: O1-C2-N3-C4 5°; C2-N3-C4-C5 -9°; O1-C2-C10-C11 -98° | 0.00
2: O1-C2-N3-C4 -4°; C2-N3-C4-C5 5°; O1-C2-C10-C11 -30° | 0.12
3: O1-C2-N3-C4 1°; C2-N3-C4-C5 1°; O1-C2-C10-C11 -114° | 0.70
4: O1-C2-N3-C4 -2°; C2-N3-C4-C5 5°; O1-C2-C10-C11 -44° | 1.04
5: O1-C2-N3-C4 -2°; C2-N3-C4-C5 1°; O1-C2-C10-C11 -14° | 1.66

## O=C(Nc1cncnn1)C1CCOCC1

1: O1-C2-N3-C4 4°; C2-N3-C4-C5 -4°; O1-C2-C10-C11 32°; C2 on C10 equatorial | 0.00
2: O1-C2-N3-C4 1°; C2-N3-C4-C5 2°; O1-C2-C10-C11 -58°; C2 on C10 equatorial | 0.51
3: O1-C2-N3-C4 0°; C2-N3-C4-C5 -2°; O1-C2-C10-C11 -10°; C2 on C10 axial | 0.96
4: O1-C2-N3-C4 0°; C2-N3-C4-C5 -8°; O1-C2-C10-C11 -102°; hydrogen bond N3-H···O13 1.93 Å | 3.98
5: O1-C2-N3-C4 -173°; C2-N3-C4-C5 178°; O1-C2-C10-C11 -104°; C2 on C10 equatorial | 4.28

## O=C(Nc1cncnn1)N[C@]12CC[C@H]1CCCN2

1: O1-C2-N3-C4 -1°; C2-N3-C4-C5 -5°; O1-C2-N10-C11 155°; C2-N10-C11-C12 -59°; hydrogen bond N3-H···N18 2.04 Å | 0.00
2: O1-C2-N3-C4 -2°; C2-N3-C4-C5 11°; O1-C2-N10-C11 -9°; C2-N10-C11-C12 -65°; N10 on C11 axial; C12 on C11 axial; C13 on C14 axial | 0.38
3: O1-C2-N3-C4 -175°; C2-N3-C4-C5 176°; O1-C2-N10-C11 4°; C2-N10-C11-C12 -73°; hydrogen bond N10-H···N9 1.95 Å | 0.56
4: O1-C2-N3-C4 179°; C2-N3-C4-C5 179°; O1-C2-N10-C11 -1°; C2-N10-C11-C12 164°; hydrogen bond N10-H···N9 1.94 Å | 1.01

## O=C(Nc1cncnn1)c1ccnnc1

1: O1-C2-N3-C4 1°; C2-N3-C4-C5 -9°; O1-C2-C10-C11 -20° | 0.00
2: O1-C2-N3-C4 0°; C2-N3-C4-C5 -6°; O1-C2-C10-C11 154° | 0.46
3: O1-C2-N3-C4 -164°; C2-N3-C4-C5 28°; O1-C2-C10-C11 39° | 6.08
4: O1-C2-N3-C4 166°; C2-N3-C4-C5 -31°; O1-C2-C10-C11 131° | 6.28
5: O1-C2-N3-C4 -151°; C2-N3-C4-C5 -163°; O1-C2-C10-C11 34° | 6.44

## O=C(Nc1cnco1)[C@H]1C[C@H]1CCc1nnns1

1: O1-C2-N3-C4 1°; C2-N3-C4-C5 0°; O1-C2-C9-C10 -17°; C10-C11-C12-C13 -82°; C11-C12-C13-C14 -177° | 0.00
2: O1-C2-N3-C4 -162°; C2-N3-C4-C5 1°; O1-C2-C9-C10 -7°; C10-C11-C12-C13 174°; C11-C12-C13-C14 -72° | 0.26
3: O1-C2-N3-C4 0°; C2-N3-C4-C5 0°; O1-C2-C9-C10 -20°; C10-C11-C12-C13 -92°; C11-C12-C13-C14 62° | 0.29
4: O1-C2-N3-C4 -168°; C2-N3-C4-C5 32°; O1-C2-C9-C10 -10°; C10-C11-C12-C13 145°; C11-C12-C13-C14 63° | 0.71
5: O1-C2-N3-C4 0°; C2-N3-C4-C5 0°; O1-C2-C9-C10 -148°; C10-C11-C12-C13 -91°; C11-C12-C13-C14 60° | 2.00